Conformers (calculated, isolated molecules, atoms numbered as in the SMILES, hydrogens last, machine-learned potential, ±0.4 kJ/mol):

**CCOc1nc(CN)ccc1[C@H](O)COC1(OC)CCCC1**

| conformer | shape | relative energy (kJ/mol) |
| --- | --- | --- |
| 1 | C1-C2-O3-C4 -178°; C2-O3-C4-N5 -2°; N5-C6-C7-N8 53°; C6-C7-N8-H30 -171°; C10-C11-C12-O13 -128° | 0.00 |
| 2 | C1-C2-O3-C4 -80°; C2-O3-C4-N5 -4°; N5-C6-C7-N8 57°; C6-C7-N8-H30 -55°; C10-C11-C12-O13 17°; hydrogen bond O13-H···O15 2.20 Å | 1.00 |
| 3 | C1-C2-O3-C4 179°; C2-O3-C4-N5 1°; N5-C6-C7-N8 -52°; C6-C7-N8-H30 53°; C10-C11-C12-O13 17°; hydrogen bond O13-H···O17 1.81 Å | 2.41 |
| 4 | C1-C2-O3-C4 179°; C2-O3-C4-N5 2°; N5-C6-C7-N8 -54°; C6-C7-N8-H30 172°; C10-C11-C12-O13 22° | 9.20 |
| 5 | C1-C2-O3-C4 -80°; C2-O3-C4-N5 -5°; N5-C6-C7-N8 58°; C6-C7-N8-H30 -55°; C10-C11-C12-O13 16°; hydrogen bond O13-H···O15 2.25 Å | 16.31 |

**CCOc1nc(Cl)c(Br)c(O[C@H]([N+](=O)[O-])C(F)(F)F)n1**

| conformer | shape | relative energy (kJ/mol) |
| --- | --- | --- |
| 1 | C1-C2-O3-C4 -178°; C2-O3-C4-N5 -1°; C8-C10-O11-C12 178°; C10-O11-C12-N13 -73°; O11-C12-N13-O14 167° | 0.00 |
| 2 | C1-C2-O3-C4 -81°; C2-O3-C4-N5 -3°; C8-C10-O11-C12 176°; C10-O11-C12-N13 -72°; O11-C12-N13-O14 -14° | 1.33 |
| 3 | C1-C2-O3-C4 179°; C2-O3-C4-N5 -178°; C8-C10-O11-C12 -178°; C10-O11-C12-N13 -70°; O11-C12-N13-O14 -23° | 2.63 |
| 4 | C1-C2-O3-C4 -83°; C2-O3-C4-N5 -178°; C8-C10-O11-C12 -176°; C10-O11-C12-N13 -70°; O11-C12-N13-O14 -25° | 4.69 |